**Computed conformers (isolated molecules, atoms numbered as in the SMILES, hydrogens last, machine-learned potential, ±0.1 kcal/mol)**

**CC(=O)[C@@H]1CCC[C@H]1c1ccccc1**

conformer  shape                                  relative energy (kcal/mol)
1          C1-C2-C4-C5 -164°; C7-C8-C9-C10 63°    0.00
2          C1-C2-C4-C5 -144°; C7-C8-C9-C10 54°    0.05
3          C1-C2-C4-C5 -80°; C7-C8-C9-C10 41°     0.52
4          C1-C2-C4-C5 80°; C7-C8-C9-C10 65°      1.54
5          C1-C2-C4-C5 -161°; C7-C8-C9-C10 -158°  1.63

**CS(=O)(=O)[C@@H]1CCC=C[C@@H]1C1CCC1**

conformer  shape                                  relative energy (kcal/mol)
1          C1-S2-C5-C6 -73°; C9-C10-C11-C12 155°  0.00
2          C1-S2-C5-C6 -73°; C9-C10-C11-C12 -54°  0.09
3          C1-S2-C5-C6 177°; C9-C10-C11-C12 -54°  0.69
4          C1-S2-C5-C6 45°; C9-C10-C11-C12 -53°   0.93
5          C1-S2-C5-C6 46°; C9-C10-C11-C12 150°   1.26

**CS(=O)(=O)[C@@H]1CCC=C[C@H]1C1CCC1**

conformer  shape                                   relative energy (kcal/mol)
1          C1-S2-C5-C6 82°; C9-C10-C11-C12 -169°   0.00
2          C1-S2-C5-C6 -161°; C9-C10-C11-C12 -62°  0.53
3          C1-S2-C5-C6 -59°; C9-C10-C11-C12 -168°  0.83
4          C1-S2-C5-C6 81°; C9-C10-C11-C12 -53°    1.32
5          C1-S2-C5-C6 -58°; C9-C10-C11-C12 -53°   1.63

**C(=C/[C@@H]1CO1)/c1cccc([C@@H]2CO2)c1**

conformer  shape                                                      relative energy (kcal/mol)
1          C1-C2-C3-C4 178°; C2-C1-C6-C7 145°; C9-C10-C11-C12 49°     0.00
2          C1-C2-C3-C4 -170°; C2-C1-C6-C7 -41°; C9-C10-C11-C12 -129°  0.17
3          C1-C2-C3-C4 -167°; C2-C1-C6-C7 -42°; C9-C10-C11-C12 48°    0.19
4          C1-C2-C3-C4 -168°; C2-C1-C6-C7 137°; C9-C10-C11-C12 -139°  0.28

**C(=C\[C@@H]1CO1)/c1cccc([C@@H]2CO2)c1**

conformer  shape                                                     relative energy (kcal/mol)
1          C1-C2-C3-C4 -153°; C2-C1-C6-C7 -178°; C9-C10-C11-C12 48°  0.00
2          C1-C2-C3-C4 68°; C2-C1-C6-C7 -178°; C9-C10-C11-C12 -129°  0.42
3          C1-C2-C3-C4 69°; C2-C1-C6-C7 -174°; C9-C10-C11-C12 48°    0.58
4          C1-C2-C3-C4 69°; C2-C1-C6-C7 1°; C9-C10-C11-C12 -131°     0.58
5          C1-C2-C3-C4 66°; C2-C1-C6-C7 -15°; C9-C10-C11-C12 -133°   0.67

**CC#C[C@@H]1C[C@H]1c1cccs1**

conformer  shape             relative energy (kcal/mol)
1          C5-C6-C7-C8 -25°  0.00
2          C5-C6-C7-C8 125°  0.32